# Computed enthalpies of isomers (gas phase, 298.15 K)

## C12H20 (±0.9 kJ/mol)

isomer	relative enthalpy (kJ/mol)
CC#C[C@H]1CC[C@@H](C(C)(C)C)C1	0.0
CC#C[C@H]1CC[C@H](C(C)(C)C)C1	0.2

## C7H12O3 (±1.9 kJ/mol)

isomer	relative enthalpy (kJ/mol)
CC(=O)C[C@H](C=O)CCO	0.0
CC(C)(C)[C@H]1O[C@@H]1C(=O)O	6.8

## C12H21ClN2O4S (±1.3 kJ/mol)

isomer	relative enthalpy (kJ/mol)
CCO[C@]1(O)OCC[C@]2(Cl)S[C@H](CC/C=N\O)C[C@]12N	0.0
CCO[C@]1(O)OCC[C@]2(Cl)S[C@H](CC/C=N/O)C[C@]12N	1.6
CCO[C@]1(O)OCC[C@]2(Cl)S[C@@H](CC/C=N\O)C[C@]12N	8.1
CCO[C@]1(O)OCC[C@]2(Cl)S[C@@H](CC/C=N/O)C[C@@]12N	30.5

## C10H18BN5O3S (±1.3 kJ/mol)

isomer	relative enthalpy (kJ/mol)
NC[C@H]1CSC[C@@H](B(O)O)C[C@H]1NC(=O)c1c[nH]nn1	0.0
NC[C@H]1CSC[C@H](B(O)O)C[C@@H]1NC(=O)c1c[nH]nn1	5.4
NC[C@H]1CSC[C@H](B(O)O)C[C@H]1NC(=O)c1c[nH]nn1	7.0
NC[C@H]1CSC[C@@H](B(O)O)C[C@@H]1NC(=O)c1c[nH]nn1	11.3

## C16H13NO3 (±4 kJ/mol)

isomer	relative enthalpy (kJ/mol)
Cc1cc2ccnc(Oc3cccc(O)c3)c2cc1O	0.0
COC(=O)c1ccc(Cc2ccnc3ccoc23)cc1	31.5
O=C(O)c1oc(NCc2ccccc2)c2ccccc12	33.5
O=C(O)c1ccccc1CCc1cccc2conc12	102.2
CCOc1occc1C(=O)c1ccc2ccncc2c1	106.3
c1cc(OCc2ccnc3c2CCO3)c2occc2c1	123.2

## C7H10O3 (±1.9 kJ/mol)

isomer	relative enthalpy (kJ/mol)
CC/C=C/C(=O)CC(=O)O	0.0
C=CCCC(=O)CC(=O)O	15.5
CC(=O)CCC(=O)/C=C\O	16.1
C/C=C/C(=O)COC(C)=O	32.6
C=CCC(=O)COC(C)=O	50.8
C=CCC(=O)CC(=O)OC	60.4
O=C(C=C(O)O)CC1CC1	64.9
O=C(/C=C(\O)C1CC1)CO	102.7
O=CC/C=C/C(=O)CCO	103.1
C=C/C(O)=C/C(=O)COC	123.3
C=CCC(=O)/C=C(/O)OC	152.9
COCC(=O)/C=C\CC=O	163.7